Conformers, computed (gas phase, atoms numbered as in the SMILES, hydrogens last, machine-learned potential, ±0.1 kcal/mol):

**CC(C)/C=C/C=C\C=C\C(C)C**

conformer,shape,ΔE (kcal/mol)
1,C1-C2-C4-C5 118°; C4-C5-C6-C7 -180°; C6-C7-C8-C9 178°; C8-C9-C10-C11 -3°,0.00
2,C1-C2-C4-C5 122°; C4-C5-C6-C7 178°; C6-C7-C8-C9 -178°; C8-C9-C10-C11 3°,0.23
3,C1-C2-C4-C5 3°; C4-C5-C6-C7 -179°; C6-C7-C8-C9 -179°; C8-C9-C10-C11 3°,0.24
4,C1-C2-C4-C5 118°; C4-C5-C6-C7 -175°; C6-C7-C8-C9 42°; C8-C9-C10-C11 118°,2.78
5,C1-C2-C4-C5 2°; C4-C5-C6-C7 -175°; C6-C7-C8-C9 43°; C8-C9-C10-C11 -119°,2.86

**CC(C)\C=C/C=C/C=C/C(C)C**

conformer,shape,ΔE (kcal/mol)
1,C1-C2-C4-C5 -119°; C4-C5-C6-C7 -180°; C6-C7-C8-C9 -180°; C8-C9-C10-C11 -119°,0.00
2,C1-C2-C4-C5 -120°; C4-C5-C6-C7 179°; C6-C7-C8-C9 179°; C8-C9-C10-C11 -4°,0.30
3,C1-C2-C4-C5 131°; C4-C5-C6-C7 178°; C6-C7-C8-C9 178°; C8-C9-C10-C11 0°,0.36
4,C1-C2-C4-C5 -106°; C4-C5-C6-C7 39°; C6-C7-C8-C9 -178°; C8-C9-C10-C11 120°,3.09
5,C1-C2-C4-C5 120°; C4-C5-C6-C7 179°; C6-C7-C8-C9 -31°; C8-C9-C10-C11 -119°,3.10

**CC(C)/C=C/C=C/C=C/C1CCC1**

conformer,shape,ΔE (kcal/mol)
1,C1-C2-C4-C5 119°; C4-C5-C6-C7 180°; C6-C7-C8-C9 180°; C8-C9-C10-C11 -128°,0.00
2,C1-C2-C4-C5 -2°; C4-C5-C6-C7 180°; C6-C7-C8-C9 180°; C8-C9-C10-C11 -127°,0.29
3,C1-C2-C4-C5 118°; C4-C5-C6-C7 29°; C6-C7-C8-C9 -180°; C8-C9-C10-C11 -129°,3.12
4,C1-C2-C4-C5 -123°; C4-C5-C6-C7 -32°; C6-C7-C8-C9 180°; C8-C9-C10-C11 -128°,3.48

**CC(C)/C=C/C=C/C=C\[C@@H]1CO1**

conformer,shape,ΔE (kcal/mol)
1,C1-C2-C4-C5 116°; C4-C5-C6-C7 179°; C6-C7-C8-C9 179°; C8-C9-C10-C11 76°,0.00
2,C1-C2-C4-C5 123°; C4-C5-C6-C7 -180°; C6-C7-C8-C9 180°; C8-C9-C10-C11 77°,0.27
3,C1-C2-C4-C5 3°; C4-C5-C6-C7 180°; C6-C7-C8-C9 180°; C8-C9-C10-C11 79°,0.29
4,C1-C2-C4-C5 -2°; C4-C5-C6-C7 30°; C6-C7-C8-C9 179°; C8-C9-C10-C11 -151°,2.21
5,C1-C2-C4-C5 119°; C4-C5-C6-C7 180°; C6-C7-C8-C9 -31°; C8-C9-C10-C11 -58°,2.95